**Vibrations of CP(C)c1cccc([S@](C)=O)c1, C9H13OPS, calculated (gas phase, harmonic)**

Harmonic vibrations (cm^-1): 28, 44, 93, 99, 129, 199, 202, 212, 234, 253, 260, 273, 326, 338, 364, 391, 446, 487, 556, 663, 690, 694, 708, 724, 785, 798, 829, 888, 921, 937, 940, 952, 970, 976, 1001, 1011, 1090, 1096, 1125, 1148, 1186, 1288, 1318, 1327, 1329, 1341, 1431, 1452, 1465, 1468, 1469, 1478, 1480, 1498, 1614, 1624, 3029, 3032, 3043, 3118, 3119, 3128, 3130, 3153, 3157, 3172, 3179, 3181, 3201
Zero-point energy: 124.8 kcal/mol
Entropy at 298.15 K (vibrations below 60 cm^-1 counted as 60): 485.3 J/(mol K)
Rotational constants (GHz): 1.137, 0.450, 0.372